## Enthalpies of isomers, computed (isolated molecules, 298.15 K, from a machine-learned potential, ±0.3 kcal/mol)

### C12H19N3

| isomer | relative enthalpy (kcal/mol) |
| --- | --- |
| CC[C@@]1(NCc2ccccc2)C[C@H]1NN | 0.0 |
| CC[C@@]1(NCc2ccccc2)C[C@@H]1NN | 0.8 |

### C4H12O2Si

| isomer | relative enthalpy (kcal/mol) |
| --- | --- |
| OCC[C@@H]([SiH3])CO | 0.0 |
| CO[C@@H](CO)C[SiH3] | 5.6 |
| COC[C@@H]([SiH3])CO | 8.5 |
| COC(C[SiH3])OC | 9.3 |
| OCCCOC[SiH3] | 10.1 |
| CCOCOC[SiH3] | 12.8 |

### C9H10ClN

| isomer | relative enthalpy (kcal/mol) |
| --- | --- |
| Nc1ccc([C@@H]2C[C@H]2Cl)cc1 | 0.0 |
| Cc1ccc([C@@H]2C[N@@]2Cl)cc1 | 29.0 |